Enthalpies of homolysis (computed, gas phase, 298.15 K, ±0.02 eV)

O=CN1CC(F)CC1=O

| bond | radicals formed | enthalpy of homolysis (eV) |
| --- | --- | --- |
| C-N | [CH]=O + O=C1CC(F)C[N]1 | 4.382 |
| C-F | O=CN1C[CH]CC1=O + [F] | 4.846 |
| C-H | O=[C]N1CC(F)CC1=O + [H] | 4.230 |
| C-H | O=CN1[CH]C(F)CC1=O + [H] | 4.113 |
| C-H | O=CN1C[C](F)CC1=O + [H] | 4.361 |
| C-H | O=CN1CC(F)[CH]C1=O + [H] | 4.234 |

CC(=O)Oc1cc(Cl)on1

| bond | radicals formed | enthalpy of homolysis (eV) |
| --- | --- | --- |
| C-C | [CH3] + O=[C]Oc1cc(Cl)on1 | 4.136 |
| C-O | C[C]=O + [O]c1cc(Cl)on1 | 3.419 |
| C-O | CC([O])=O + Clc1c[c]no1 | 4.442 |
| C-Cl | CC(=O)Oc1c[c]on1 + [Cl] | 4.313 |
| C-H | [CH2]C(=O)Oc1cc(Cl)on1 + [H] | 4.268 |
| C-H | CC(=O)Oc1[c]c(Cl)on1 + [H] | 5.314 |

O=C(CF)OCBr

| bond | radicals formed | enthalpy of homolysis (eV) |
| --- | --- | --- |
| C-C | O=[C]OCBr + [CH2]F | 3.948 |
| C-F | [CH2]C(=O)OCBr + [F] | 4.472 |
| C-O | O=[C]CF + [O]CBr | 4.117 |
| C-O | [O]C(=O)CF + [CH2]Br | 3.799 |
| C-Br | [CH2]OC(=O)CF + [Br] | 2.925 |
| C-H | O=C([CH]F)OCBr + [H] | 4.028 |
| C-H | O=C(CF)O[CH]Br + [H] | 4.307 |

CCc1c[nH]c(Cc2ccccc2)n1

| bond | radicals formed | enthalpy of homolysis (eV) |
| --- | --- | --- |
| C-C | [CH3] + [CH2]c1c[nH]c(Cc2ccccc2)n1 | 3.407 |
| C-C | [CH2]C + [c]1c[nH]c(Cc2ccccc2)n1 | 4.697 |
| C-C | CCc1c[nH][c]n1 + [CH2]c1ccccc1 | 4.230 |
| C-C | [CH2]c1nc(CC)c[nH]1 + [c]1ccccc1 | 3.948 |
| C-H | [CH2]Cc1c[nH]c(Cc2ccccc2)n1 + [H] | 4.419 |
| C-H | C[CH]c1c[nH]c(Cc2ccccc2)n1 + [H] | 3.839 |
| C-H | CCc1[c][nH]c(Cc2ccccc2)n1 + [H] | 5.208 |
| N-H | CCC1=C[N]C(Cc2ccccc2)=N1 + [H] | 3.998 |
| C-H | CCc1c[nH]c([CH]c2ccccc2)n1 + [H] | 3.568 |
| C-H | CCc1c[nH]c(Cc2[c]cccc2)n1 + [H] | 4.883 |
| C-H | CCc1c[nH]c(Cc2c[c]ccc2)n1 + [H] | 4.885 |
| C-H | CCc1c[nH]c(Cc2cc[c]cc2)n1 + [H] | 4.898 |

O=C(C=CCO)c1ccc(C(F)(F)F)cc1

| bond | radicals formed | enthalpy of homolysis (eV) |
| --- | --- | --- |
| C-C | O=[C]c1ccc(C(F)(F)F)cc1 + [CH]=CCO | 4.214 |
| C-C | [CH]=CC(=O)c1ccc(C(F)(F)F)cc1 + [CH2]O | 4.293 |
| C-O | [CH2]C=CC(=O)c1ccc(C(F)(F)F)cc1 + [OH] | 3.301 |
| C-C | O=[C]C=CCO + FC(F)(F)c1cc[c]cc1 | 4.204 |
| C-C | O=C(C=CCO)c1cc[c]cc1 + F[C](F)F | 4.778 |
| C-F | O=C(C=CCO)c1ccc([C](F)F)cc1 + [F] | 5.082 |
| C-H | O=C([C]=CCO)c1ccc(C(F)(F)F)cc1 + [H] | 4.617 |
| C-H | O=C(C=[C]CO)c1ccc(C(F)(F)F)cc1 + [H] | 4.646 |
| C-H | O=C(C=C[CH]O)c1ccc(C(F)(F)F)cc1 + [H] | 2.901 |
| O-H | [O]CC=CC(=O)c1ccc(C(F)(F)F)cc1 + [H] | 4.580 |
| C-H | O=C(C=CCO)c1[c]cc(C(F)(F)F)cc1 + [H] | 4.858 |
| C-H | O=C(C=CCO)c1c[c]c(C(F)(F)F)cc1 + [H] | 4.947 |

CC(C)(C)C1CCCC(c2ccccc2)C1

| bond | radicals formed | enthalpy of homolysis (eV) |
| --- | --- | --- |
| C-C | [CH3] + C[C](C)C1CCCC(c2ccccc2)C1 | 3.709 |
| C-C | C[C](C)C + [CH]1CCCC(c2ccccc2)C1 | 3.612 |
| C-C | CC(C)(C)C1C[CH]CCC1 + [c]1ccccc1 | 4.428 |
| C-H | [CH2]C(C)(C)C1CCCC(c2ccccc2)C1 + [H] | 4.406 |
| C-H | CC(C)(C)[C]1CCCC(c2ccccc2)C1 + [H] | 4.224 |
| C-H | CC(C)(C)C1[CH]CCC(c2ccccc2)C1 + [H] | 4.273 |
| C-H | CC(C)(C)C1C[CH]CC(c2ccccc2)C1 + [H] | 4.286 |
| C-H | CC(C)(C)C1CC[CH]C(c2ccccc2)C1 + [H] | 4.291 |
| C-H | CC(C)(C)C1CCC[C](c2ccccc2)C1 + [H] | 3.826 |
| C-H | CC(C)(C)C1CCCC(c2[c]cccc2)C1 + [H] | 4.849 |
| C-H | CC(C)(C)C1CCCC(c2c[c]ccc2)C1 + [H] | 4.870 |
| C-H | CC(C)(C)C1CCCC(c2cc[c]cc2)C1 + [H] | 4.893 |
| C-H | CC(C)(C)C1[CH]C(c2ccccc2)CCC1 + [H] | 4.260 |

COP(=O)(OC)OC1CCCC1C=O

| bond | radicals formed | enthalpy of homolysis (eV) |
| --- | --- | --- |
| C-O | [CH3] + COP([O])(=O)OC1CCCC1C=O | 3.974 |
| O-P | C[O] + CO[P](=O)OC1CCCC1C=O | 4.894 |
| O-P | CO[P](=O)OC + [O]C1CCCC1C=O | 4.942 |
| C-O | COP([O])(=O)OC + O=CC1[CH]CCC1 | 3.992 |
| C-C | COP(=O)(OC)OC1[CH]CCC1 + [CH]=O | 3.533 |
| C-H | [CH2]OP(=O)(OC)OC1CCCC1C=O + [H] | 4.335 |
| C-H | COP(=O)(OC)O[C]1CCCC1C=O + [H] | 4.195 |
| C-H | COP(=O)(OC)OC1[CH]CCC1C=O + [H] | 4.251 |
| C-H | COP(=O)(OC)OC1C[CH]CC1C=O + [H] | 4.207 |
| C-H | COP(=O)(OC)OC1CC[CH]C1C=O + [H] | 4.237 |
| C-H | COP(=O)(OC)OC1CCC[C]1C=O + [H] | 3.835 |
| C-H | COP(=O)(OC)OC1CCCC1[C]=O + [H] | 3.902 |

Cc1ccc(N2C=CNC=C2)cc1

| bond | radicals formed | enthalpy of homolysis (eV) |
| --- | --- | --- |
| C-C | [CH3] + [c]1ccc(N2C=CNC=C2)cc1 | 4.501 |
| C-N | Cc1cc[c]cc1 + C1=CNC=C[N]1 | 2.746 |
| C-H | [CH2]c1ccc(N2C=CNC=C2)cc1 + [H] | 3.799 |
| C-H | Cc1[c]cc(N2C=CNC=C2)cc1 + [H] | 4.858 |
| C-H | Cc1c[c]c(N2C=CNC=C2)cc1 + [H] | 4.836 |
| C-H | Cc1ccc(N2[C]=CNC=C2)cc1 + [H] | 4.293 |
| C-H | Cc1ccc(N2C=[C]NC=C2)cc1 + [H] | 4.298 |
| N-H | Cc1ccc(N2C=C[N]C=C2)cc1 + [H] | 2.670 |